Enthalpies of isomers, computed (gas phase, 298.15 K)

C9H14BrN3O4S (±1.2 kJ/mol)

{"isomer": "COC(=O)[C@](Br)(CO)N(c1ncns1)[C@@H](C)CO", "delta_h_relative_to_the_lowest_isomer_listed_kj_per_mol": 0.0}
{"isomer": "COC(=O)[C@](Br)(CO)N(c1ncns1)[C@H](C)CO", "delta_h_relative_to_the_lowest_isomer_listed_kj_per_mol": 1.6}

C14H20F4N4O2 (±1.4 kJ/mol)

{"isomer": "C=C[C@H](O)CC(=C)C[C@@H](c1nc(F)nn1C(F)(F)F)N(O)C(C)C", "delta_h_relative_to_the_lowest_isomer_listed_kj_per_mol": 0.0}
{"isomer": "C=C[C@H](O)CC(=C)C[C@H](c1nc(F)nn1C(F)(F)F)N(O)C(C)C", "delta_h_relative_to_the_lowest_isomer_listed_kj_per_mol": 4.8}

C4H8BrClOS (±0.8 kJ/mol)

{"isomer": "C[S@](=O)CC[C@@H](Cl)Br", "delta_h_relative_to_the_lowest_isomer_listed_kj_per_mol": 0.0}
{"isomer": "C[S@](=O)CC[C@H](Cl)Br", "delta_h_relative_to_the_lowest_isomer_listed_kj_per_mol": 0.2}

CH5ClOSi (±0.9 kJ/mol)

{"isomer": "CO[SiH2]Cl", "delta_h_relative_to_the_lowest_isomer_listed_kj_per_mol": 0.0}
{"isomer": "O[SiH2]CCl", "delta_h_relative_to_the_lowest_isomer_listed_kj_per_mol": 78.1}
{"isomer": "[SiH3]OCCl", "delta_h_relative_to_the_lowest_isomer_listed_kj_per_mol": 154.4}
{"isomer": "O[C@H]([SiH3])Cl", "delta_h_relative_to_the_lowest_isomer_listed_kj_per_mol": 254.3}

C18H32FNO2SSi (±1.4 kJ/mol)

{"isomer": "C[C@](O)([C@H]1CO[C@H]2[C@@H](F)[C@H]2C1)[C@]12CCCC[C@@H]1S[C@H]([Si](C)(C)C)N2", "delta_h_relative_to_the_lowest_isomer_listed_kj_per_mol": 0.0}
{"isomer": "C[C@](O)([C@H]1CO[C@H]2[C@H](F)[C@@H]2C1)[C@]12CCCC[C@H]1S[C@H]([Si](C)(C)C)N2", "delta_h_relative_to_the_lowest_isomer_listed_kj_per_mol": 80.8}

C10H18F3NO (±1 kJ/mol)

{"isomer": "CO[C@H]1CC[C@@H](N(C)C)[C@H](C(F)(F)F)C1", "delta_h_relative_to_the_lowest_isomer_listed_kj_per_mol": 0.0}
{"isomer": "CO[C@H]1CC[C@H](N(C)C)[C@@H](C(F)(F)F)C1", "delta_h_relative_to_the_lowest_isomer_listed_kj_per_mol": 2.8}
{"isomer": "CO[C@H]1CC[C@H](N(C)C)[C@H](C(F)(F)F)C1", "delta_h_relative_to_the_lowest_isomer_listed_kj_per_mol": 15.0}
{"isomer": "CO[C@H]1CC[C@@H](N(C)C)[C@@H](C(F)(F)F)C1", "delta_h_relative_to_the_lowest_isomer_listed_kj_per_mol": 19.5}

C9H12BNO6 (±3 kJ/mol)

{"isomer": "CCOc1cc(C(=O)O)ccc1N(O)B(O)O", "delta_h_relative_to_the_lowest_isomer_listed_kj_per_mol": 0.0}
{"isomer": "CO[C@](O)(Cc1ccc([N+](=O)[O-])cc1)B(O)O", "delta_h_relative_to_the_lowest_isomer_listed_kj_per_mol": 249.0}

C12H12N2O3S2 (±3 kJ/mol)

{"isomer": "CS(=O)(=O)CN(c1ccc(C=O)cc1)c1nccs1", "delta_h_relative_to_the_lowest_isomer_listed_kj_per_mol": 0.0}
{"isomer": "COc1ncc(CC(=O)[C@H]2COCc3csnc32)s1", "delta_h_relative_to_the_lowest_isomer_listed_kj_per_mol": 21.8}